**Enthalpies of isomers, computed (gas phase, 298.15 K, from a machine-learned potential, ±0.3 kcal/mol)**

C13H11N3O4S

| isomer | enthalpy above the lowest of these (kcal/mol) |
| --- | --- |
| C=Cc1cncc2cc(S(=O)(=O)NC=O)cc(/C=N/O)c12 | 0.0 |
| C=Cc1cncc2cc(S(=O)(=O)NC=O)cc(/C=N\O)c12 | 1.1 |

C3H6N2O3

| isomer | enthalpy above the lowest of these (kcal/mol) |
| --- | --- |
| O=[N+]([O-])C/C=N/CO | 0.0 |
| O=[N+]([O-])C/C=N\CO | 3.3 |

C18H20N4O

| isomer | enthalpy above the lowest of these (kcal/mol) |
| --- | --- |
| C#C[C@H]1CCCC[C@@H](NC(=O)Nc2ccc3nccnc3c2)C1 | 0.0 |
| C#C[C@H]1CCCC[C@H](NC(=O)Nc2ccc3nccnc3c2)C1 | 0.6 |